Calculated proton affinities (gas phase, 298.15 K, ±2 kJ/mol)

**CC(=O)OCC#CCC1CC1**

ion formed: atom, proton affinity (kJ/mol)
CC(=[OH+])OCC#CCC1CC1: O, 850.8
CC(=O)[OH+]CC#CCC1CC1: O, 761.0

**CC(=O)OCC#CCC=O**

CC(=[OH+])OCC#CCC=O: O, 866.2
CC(=O)OCC#CCC=[OH+]: O, 857.1
CC(=O)[OH+]CC#CCC=O: O, 785.4

**CC(=O)OCC#CCCN**

CC(=O)OCC#CCC[NH3+]: N, 970.9

**CC(=O)OCC#CCCO**

CC(=[OH+])OCC#CCCO: O, 864.0
CC(=O)OCC#CCC[OH2+]: O, 862.4